Calculated reaction enthalpies from bond strengths (isolated molecules, 298.15 K, bond dissociation enthalpies in kcal/mol, ±0.5 kcal/mol)

NC1CC(O)OC1=O + bromine (BrBr) -> NBr + O=C1OC(O)CC1Br
Broken: N-C in NC1CC(O)OC1=O 81.9, Br-Br in bromine (BrBr) 46.0
Formed: N-Br in NBr 52.1, C-Br in O=C1OC(O)CC1Br 61.4
ΔH = 127.9 - 113.5 = 14.4 kcal/mol

OOCc1ccncc1 + methane (C) -> COOCc1ccncc1 + hydrogen ([H][H])
Broken: O-H in OOCc1ccncc1 86.8, C-H in methane (C) 104.7
Formed: O-C in COOCc1ccncc1 68.4, H-H in hydrogen ([H][H]) 104.1
ΔH = 191.5 - 172.5 = 19.0 kcal/mol

C=C(C)C(N)(C#N)CC + hydrogen sulfide (S) -> C=C(C)S + CCC(N)C#N
Broken: C-C in C=C(C)C(N)(C#N)CC 82.2, S-H in hydrogen sulfide (S) 90.9
Formed: C-S in C=C(C)S 84.4, C-H in CCC(N)C#N 83.3
ΔH = 173.1 - 167.7 = 5.4 kcal/mol

NCc1cc(Cl)no1 + methane (C) -> ethylamine (CCN) + Clc1ccon1
Broken: C-C in NCc1cc(Cl)no1 104.2, C-H in methane (C) 104.7
Formed: C-C in ethylamine (CCN) 82.5, C-H in Clc1ccon1 118.8
ΔH = 208.9 - 201.3 = 7.6 kcal/mol

C=CCNCC=C + hydrogen ([H][H]) -> C=CCN + propene (C=CC)
Broken: N-C in C=CCNCC=C 68.5, H-H in hydrogen ([H][H]) 104.1
Formed: N-H in C=CCN 100.4, C-H in propene (C=CC) 87.4
ΔH = 172.6 - 187.8 = -15.2 kcal/mol